Enthalpies of isomers, computed (isolated molecules, 298.15 K):

C11H17ClF3NO5 (±0.3 kcal/mol):

isomer,relative enthalpy (kcal/mol)
COC(=O)[C@@]1(O)[C@H](Cl)CC[C@@H](OC(F)(F)F)[C@@H]1NCCO,0.0
COC(=O)[C@@]1(O)[C@@H](Cl)CC[C@@H](OC(F)(F)F)[C@@H]1NCCO,2.5
COC(=O)[C@@]1(O)[C@H](Cl)CC[C@H](OC(F)(F)F)[C@@H]1NCCO,2.6
COC(=O)[C@@]1(O)[C@H](Cl)CC[C@@H](OC(F)(F)F)[C@H]1NCCO,2.9

C13H21N3OS (±0.3 kcal/mol):

isomer,relative enthalpy (kcal/mol)
CC(=O)n1cc([C@@H](C)[C@@H]2CCC[C@@H](S)CC2)nn1,0.0
CC(=O)n1cc([C@@H](C)[C@H]2CCC[C@@H](S)CC2)nn1,0.1
CC(=O)n1cc([C@@H](C)[C@H]2CCC[C@H](S)CC2)nn1,0.5
CC(=O)n1cc([C@@H](C)[C@@H]2CCC[C@H](S)CC2)nn1,0.8

C13H13FO2 (±0.7 kcal/mol):

isomer,relative enthalpy (kcal/mol)
C=C(C)CC(=O)/C=C(\O)c1ccc(F)cc1,0.0
CC(=O)C[C@@H](C=O)/C=C/c1ccc(F)cc1,6.7
OC[C@@H](Cc1ccc(F)cc1)c1ccco1,6.8
C=CCCOC(=O)/C=C/c1ccc(F)cc1,8.8
O=C(/C=C(\O)c1ccc(F)cc1)CC1CC1,10.1
O=C1[C@H]([C@@H]2CO2)CC[C@@H]1c1ccc(F)cc1,17.6
C=CO[C@@H](/C=C/c1ccc(F)cc1)C(C)=O,24.6
C=CO[C@@H](/C=C/C(C)=O)c1ccc(F)cc1,25.9